Calculated reaction energies (gas phase, 298.15 K, from a machine-learned potential, ±0.6 kcal/mol)

{"reaction": "O=[N+]([O-])c1ccn(S)c1 + O (water) ⇌ Sn1cccc1 + O[N+](=O)[O-] (nitric acid)", "type": "reverse of the nitration of the aromatic ring with nitric acid", "delta_h_kcal_per_mol": 29.8}
{"reaction": "Sn1cccc1Cl + Cl (hydrogen chloride) ⇌ Sn1cccc1 + ClCl (chlorine)", "type": "reverse of the chlorination of the aromatic ring", "delta_h_kcal_per_mol": 26.1}
{"reaction": "Sn1ccc(Cl)c1 + Cl (hydrogen chloride) ⇌ Sn1cccc1 + ClCl (chlorine)", "type": "reverse of the chlorination of the aromatic ring", "delta_h_kcal_per_mol": 26.9}
{"reaction": "O=[N+]([O-])c1cccn1S + O (water) ⇌ Sn1cccc1 + O[N+](=O)[O-] (nitric acid)", "type": "reverse of the nitration of the aromatic ring with nitric acid", "delta_h_kcal_per_mol": 25.3}
{"reaction": "CN(C)CC(C)(Cl)CCl + Cl (hydrogen chloride) ⇌ CN(C)CC(C)(C)Cl + ClCl (chlorine)", "type": "reverse of the chlorination of a saturated carbon", "delta_h_kcal_per_mol": 28.2}
{"reaction": "CC(C)Cl + CCN(C)C ⇌ CN(C)CC(C)(C)Cl + C (methane)", "type": "reverse of the exchange of groups with methane", "delta_h_kcal_per_mol": -4.8}
{"reaction": "CN(C)C(Cl)C(C)(C)Cl + Cl (hydrogen chloride) ⇌ CN(C)CC(C)(C)Cl + ClCl (chlorine)", "type": "reverse of the chlorination of a saturated carbon", "delta_h_kcal_per_mol": 32.0}
{"reaction": "CN(C)CC(C)(C)O + Cl (hydrogen chloride) ⇌ CN(C)CC(C)(C)Cl + O (water)", "type": "reverse of the exchange of chlorine for hydroxyl", "delta_h_kcal_per_mol": -3.0}
{"reaction": "CC(C)=CN(C)C + Cl (hydrogen chloride) ⇌ CN(C)CC(C)(C)Cl", "type": "reverse of the loss of hydrogen chloride", "delta_h_kcal_per_mol": -17.0}
{"reaction": "CC(C)(C)Cl + CN(C)C (trimethylamine) ⇌ CN(C)CC(C)(C)Cl + C (methane)", "type": "reverse of the exchange of groups with methane", "delta_h_kcal_per_mol": -2.0}
{"reaction": "C=C(C)CN(C)C + Cl (hydrogen chloride) ⇌ CN(C)CC(C)(C)Cl", "type": "reverse of the loss of hydrogen chloride", "delta_h_kcal_per_mol": -15.8}